Bond strengths of NCCOC(=O)CCl, computed (isolated molecules, 298.15 K, ±0.02 eV)

{"bond": "C-Cl", "radicals_formed": "[CH2]C(=O)OCCN + chlorine atom ([Cl])", "bond_dissociation_enthalpy_ev": 3.311}
{"bond": "C-C", "radicals_formed": "[CH2]N + [CH2]OC(=O)CCl", "bond_dissociation_enthalpy_ev": 3.617}
{"bond": "C-N", "radicals_formed": "amino radical ([NH2]) + [CH2]COC(=O)CCl", "bond_dissociation_enthalpy_ev": 3.774}
{"bond": "C-C", "radicals_formed": "NCCO[C]=O + [CH2]Cl", "bond_dissociation_enthalpy_ev": 3.789}
{"bond": "C-H", "radicals_formed": "N[CH]COC(=O)CCl + hydrogen atom ([H])", "bond_dissociation_enthalpy_ev": 3.868}
{"bond": "C-O", "radicals_formed": "[CH2]CN + [O]C(=O)CCl", "bond_dissociation_enthalpy_ev": 3.955}
{"bond": "C-H", "radicals_formed": "NCCOC(=O)[CH]Cl + hydrogen atom ([H])", "bond_dissociation_enthalpy_ev": 3.990}
{"bond": "C-O", "radicals_formed": "NCC[O] + O=[C]CCl", "bond_dissociation_enthalpy_ev": 4.264}
{"bond": "C-H", "radicals_formed": "NC[CH]OC(=O)CCl + hydrogen atom ([H])", "bond_dissociation_enthalpy_ev": 4.304}
{"bond": "N-H", "radicals_formed": "[NH]CCOC(=O)CCl + hydrogen atom ([H])", "bond_dissociation_enthalpy_ev": 4.387}